Calculated electron affinities of radicals (isolated molecules, 298.15 K, ±0.4 kcal/mol)

radical: anion | electron affinity (kcal/mol)
[C]#CCPC=C: [C-]#CCPC=C | 71.1